# Geometry (calculated, isolated molecules, Å, at the energy minimum)

52
C16H31N3OSi
H -1.455 3.212 1.473
H -0.668 -0.686 1.945
H -1.376 3.194 3.224
H 2.293 -1.704 4.290
C 0.446 -2.721 -4.745
H -2.920 -0.299 1.299
C -0.540 -1.202 -3.020
H 1.521 -1.255 -0.953
C -0.806 -0.044 1.069
N -2.198 -0.435 -1.869
C -2.227 0.536 1.151
H -0.148 -3.774 -3.248
C -1.213 -0.045 -2.707
C -1.279 2.564 2.337
H 3.215 -1.585 2.001
Si 2.009 0.243 0.962
H 1.026 -0.555 3.894
H 3.205 2.391 0.604
C -3.214 0.378 -1.223
H -3.327 1.869 2.451
H -0.500 -2.681 -5.295
N -1.148 -2.222 -2.350
H 3.249 1.939 2.306
H 1.253 -2.801 -5.471
H -2.158 0.849 3.274
C -2.677 1.274 -0.115
C 0.294 1.027 1.068
H 1.522 -1.973 1.894
O 0.516 -3.879 -3.941
H -1.086 0.977 -3.014
H 2.700 -0.024 3.966
H 0.865 2.787 2.200
H -0.709 -0.697 0.199
H -3.693 0.978 -1.996
H 3.241 -0.879 -0.872
H 4.312 1.134 1.153
N -2.154 -1.752 -1.659
H 0.719 -0.590 -4.609
C 0.130 1.982 2.259
C 3.311 1.548 1.289
H 1.541 -1.517 -3.358
H -3.946 -0.327 -0.832
C 0.617 -1.441 -3.934
H 0.333 1.444 3.190
C 2.241 -0.458 -0.756
C -2.321 1.451 2.375
H 2.110 0.308 -1.523
C 2.051 -0.846 3.662
H -3.492 1.955 0.146
H -1.875 1.900 -0.514
C 2.215 -1.175 2.176
H 0.196 1.626 0.150

Structure: CC[Si](C)(C)[C@@H]1CCC[C@@H](CCn2cc(CCO)nn2)C1

46
C15H24N3O3P
N 2.204 0.746 -1.014
C -0.382 -3.022 -1.357
H -1.211 0.161 3.580
C -2.370 -0.576 -0.738
H 1.337 2.555 -1.272
C 1.695 1.815 -0.563
H -0.281 -3.679 -0.490
O -1.764 3.935 1.098
N 1.801 2.500 2.965
H -0.928 2.791 -0.411
C -0.770 -0.232 2.670
C -1.139 -0.191 0.092
H -2.219 -0.265 -1.774
C 2.708 -1.927 -2.486
C 2.624 -0.333 -0.141
H -0.664 0.677 -0.383
H 3.797 -1.966 -2.509
H -2.568 -2.478 0.284
C 0.325 -1.722 -1.005
C -1.518 0.297 1.488
H 0.015 3.667 3.265
O -0.182 -1.219 0.233
H -0.766 -1.320 2.664
H -2.283 -3.864 -1.838
C -0.648 3.531 0.347
C 0.641 3.140 2.568
H 2.235 -0.257 0.876
N 1.496 2.206 0.779
H 2.375 -1.012 -2.973
H 3.716 -0.332 -0.084
H 0.273 0.087 2.603
H 0.146 -3.506 -2.183
C -2.692 -2.070 -0.723
O -2.386 1.143 1.590
P 2.145 -2.017 -0.742
H -2.188 3.135 1.430
H 3.213 1.419 1.815
H 2.337 -2.793 -3.032
C -1.855 -2.867 -1.723
H 0.193 -0.968 -1.791
H -3.206 0.011 -0.359
C 0.439 2.995 1.228
H -3.744 -2.192 -0.984
H -0.298 4.417 -0.186
H -1.937 -2.381 -2.700
C 2.285 1.958 1.885

Structure: CC(=O)[C@@H]1CCCC[C@H]([P@@](C)C/N=C\n2cncc2CO)O1

20
C7H11ClO
H 0.684 0.532 -2.157
C 1.581 -1.728 -0.981
H -1.191 -0.072 2.397
C 0.163 -0.931 0.943
Cl 0.320 2.233 1.673
H 1.439 0.974 -0.632
H -0.473 -1.349 -1.073
C -1.053 -0.092 1.317
H 1.052 -0.543 1.444
H -0.549 2.395 -1.034
H 1.805 -1.702 -2.065
C 0.393 -0.907 -0.560
H -1.953 -0.540 0.882
H -1.878 1.876 1.005
C -0.673 1.364 -0.707
H -1.555 0.962 -1.215
C -0.965 1.330 0.786
O 2.272 -2.375 -0.233
C 0.546 0.528 -1.075
H 0.035 -1.956 1.287

Structure: O=C[C@H]1CC[C@@H](Cl)CC1

29
C15H12OS
C -1.984 1.366 -0.280
C 3.074 0.623 -1.072
C 2.050 0.457 -1.997
H -2.789 3.731 -2.629
H 0.468 -1.936 -0.180
C 0.404 0.627 -0.228
C 0.481 -3.534 1.340
H 3.558 0.923 0.999
H -3.908 2.776 -1.510
H -2.971 1.254 0.156
H 0.025 -4.581 3.220
C -0.086 -3.727 2.573
C 0.125 -2.285 0.781
C -0.712 -1.559 1.599
S -1.063 -2.415 3.050
C -1.847 2.346 -1.339
C -0.997 0.608 0.244
H -0.072 0.309 -2.295
H 4.105 0.616 -1.396
C -1.384 -0.262 1.403
H -0.853 2.573 -1.701
C 2.767 0.794 0.275
H 2.281 0.318 -3.044
H 1.208 0.915 1.742
C 1.443 0.791 0.693
H 1.126 -4.252 0.859
C -2.905 2.987 -1.856
C 0.723 0.459 -1.578
O -2.269 0.078 2.171

Structure: C=C/C=C(/C(=O)c1cccs1)c1ccccc1

22
C7H6N4O3S2
N 2.861 2.693 -3.358
O 1.014 -1.474 -1.785
C 3.190 0.631 -2.602
H 2.930 -1.544 -2.140
S -1.097 -2.259 0.220
S 4.054 -0.859 -2.429
H 0.745 1.374 -0.470
O -2.188 0.620 2.529
H -2.739 -2.171 2.033
C -0.347 -0.741 0.002
N -0.742 0.215 0.801
H -4.049 -0.246 2.821
C -3.187 0.102 3.393
C 0.678 -0.556 -1.052
C -2.024 -1.584 1.488
H -3.482 0.921 4.038
N 1.929 2.436 -2.553
C 2.072 1.175 -2.042
N 1.173 0.703 -1.093
O 3.694 1.543 -3.443
H -2.791 -0.718 3.994
C -1.693 -0.258 1.648

Structure: COc1csc(C(=O)Nc2nnoc2S)n1